Computed bond lengths and angles (isolated molecules, atoms numbered as in the SMILES, hydrogens last)

**C=C(C)C/N=C\CC(=O)O**

bond: length (Å)
C1=C2: 1.333
C2-C3: 1.500
C2-C4: 1.508
C4-N5: 1.452
N5=C6: 1.271
C6-C7: 1.507
C7-C8: 1.504
C8=O9: 1.202
C8-O10: 1.348

angle: value (degrees)
C1-C2-C3: 122.6
C1-C2-C4: 123.3
C3-C2-C4: 114.1
C2-C4-N5: 114.0
C4-N5-C6: 118.1
N5-C6-C7: 126.3
C6-C7-C8: 112.8
C7-C8-O9: 126.3
C7-C8-O10: 110.9
O9-C8-O10: 122.8

**CC(=O)O[C@@H](CCCl)c1ccc(Cl)cc1**

bond: length (Å)
C1-C2: 1.499
C2=O3: 1.202
C2-O4: 1.352
O4-C5: 1.442
C5-C6: 1.520
C6-C7: 1.513
C7-Cl8: 1.791
C5-C9: 1.505
C9:C10: 1.391
C10:C11: 1.391
C11:C12: 1.387
C12-Cl13: 1.731
C12:C14: 1.390
C14:C15: 1.389
C15:C9: 1.395

angle: value (degrees)
C1-C2-O3: 125.8
C1-C2-O4: 110.8
O3-C2-O4: 123.5
C2-O4-C5: 115.2
O4-C5-C6: 105.0
O4-C5-C9: 110.6
C6-C5-C9: 112.9
C5-C6-C7: 113.3
C6-C7-Cl8: 111.6
C5-C9-C10: 120.4
C5-C9-C15: 120.4
C10-C9-C15: 119.2
C9-C10-C11: 120.8
C10-C11-C12: 119.1

**CN(C(=O)N[C@@]12C[C@@H](B(O)O)CS[C@@H]1[C@@H](S)CCCN2)C1CC1**

bond: length (Å)
C1-N2: 1.453
N2-C3: 1.382
C3=O4: 1.227
C3-N5: 1.372
N5-C6: 1.475
C6-C7: 1.537
C7-C8: 1.542
C8-B9: 1.590
B9-O10: 1.360
B9-O11: 1.364
C8-C12: 1.538
C12-S13: 1.807
S13-C14: 1.836
C14-C15: 1.542
C15-S16: 1.841
C15-C17: 1.527
C17-C18: 1.527
C18-C19: 1.525
C19-N20: 1.463
N2-C21: 1.430
C21-C22: 1.504
C22-C23: 1.500
C14-C6: 1.552
C23-C21: 1.500
N20-C6: 1.458

angle: value (degrees)
C1-N2-C3: 116.5
C1-N2-C21: 116.3
C3-N2-C21: 121.4
N2-C3-O4: 121.7
N2-C3-N5: 115.6
O4-C3-N5: 122.7
C3-N5-C6: 120.8
N5-C6-C7: 107.1
N5-C6-C14: 105.4
N5-C6-N20: 113.7
C7-C6-C14: 109.0
C7-C6-N20: 108.6
C14-C6-N20: 112.8
C6-C7-C8: 115.4

**CN(C(=O)N[C@@]12C[C@@H](B(O)O)CS[C@H]1[C@H](S)CCCN2)C1CC1**

bond: length (Å)
C1-N2: 1.454
N2-C3: 1.386
C3=O4: 1.228
C3-N5: 1.360
N5-C6: 1.464
C6-C7: 1.544
C7-C8: 1.534
C8-B9: 1.584
B9-O10: 1.365
B9-O11: 1.362
C8-C12: 1.524
C12-S13: 1.819
S13-C14: 1.833
C14-C15: 1.538
C15-S16: 1.827
C15-C17: 1.538
C17-C18: 1.524
C18-C19: 1.523
C19-N20: 1.463
N2-C21: 1.430
C21-C22: 1.506
C22-C23: 1.500
C14-C6: 1.548
C23-C21: 1.499
N20-C6: 1.459

angle: value (degrees)
C1-N2-C3: 115.9
C1-N2-C21: 116.4
C3-N2-C21: 120.4
N2-C3-O4: 121.7
N2-C3-N5: 115.5
O4-C3-N5: 122.8
C3-N5-C6: 123.1
N5-C6-C7: 110.7
N5-C6-C14: 107.4
N5-C6-N20: 112.5
C7-C6-C14: 108.8
C7-C6-N20: 105.8
C14-C6-N20: 111.6
C6-C7-C8: 116.0